Distorted molecules: computed positions (bohr) and forces (hartree/bohr, ±0.00018); atoms in the order of the SMILES, hydrogens last

# C=CC(C=C)OC(=O)CC

Energy above the relaxed shape: 0.0190 hartree

atom,x (bohr),y (bohr),z (bohr),Fx (hartree/bohr),Fy (hartree/bohr),Fz (hartree/bohr)
C1,4.859,3.306,-0.873,0.0006,-0.0013,-0.0004
C2,2.653,4.105,0.026,-0.0048,0.0005,-0.0010
C3,0.386,2.480,0.512,-0.0461,0.0196,-0.0366
C4,-0.363,2.535,3.247,-0.0047,0.0017,-0.0037
C5,-2.643,3.251,4.029,0.0005,-0.0004,0.0006
O6,0.995,-0.073,-0.202,-0.0030,0.0057,-0.0002
C7,-0.972,-1.512,-0.955,-0.0023,-0.0003,-0.0005
O8,-3.106,-0.749,-1.144,0.0003,-0.0019,-0.0002
C9,-0.111,-4.162,-1.521,0.0001,-0.0005,0.0001
C10,-2.210,-5.792,-2.595,-0.0003,0.0002,-0.0001
H11,6.399,4.612,-1.158,0.0002,0.0002,0.0001
H12,5.162,1.344,-1.343,0.0001,0.0002,-0.0002
H13,2.380,6.079,0.500,0.0000,-0.0004,0.0001
H14,-1.521,3.243,-0.861,0.0582,-0.0230,0.0421
H15,1.084,1.964,4.579,0.0005,-0.0003,-0.0004
H16,-4.089,3.790,2.689,0.0001,-0.0001,-0.0001
H17,-3.121,3.297,6.013,0.0000,0.0000,0.0004
H18,1.492,-4.038,-2.809,0.0002,0.0001,0.0000
H19,0.630,-4.948,0.236,0.0000,0.0002,-0.0001
H20,-2.914,-5.008,-4.359,-0.0001,0.0000,0.0000
H21,-3.794,-5.903,-1.290,0.0002,0.0001,0.0000
H22,-1.521,-7.695,-2.955,0.0001,-0.0003,0.0000

Bond to hydrogen, length, relaxed length, force on H away from its neighbour:
C1–H11 2.039 2.039 0.0003
C1–H12 2.040 2.040 -0.0001
C2–H13 2.048 2.048 -0.0004
C3–H14 2.471 2.059 -0.0754
C4–H15 2.048 2.048 0.0002
C5–H16 2.044 2.044 0.0000
C5–H17 2.041 2.041 0.0004
C9–H18 2.060 2.060 0.0002
C9–H19 2.063 2.063 -0.0002
C10–H20 2.055 2.055 0.0000
C10–H21 2.055 2.055 -0.0002
C10–H22 2.056 2.056 0.0003

# O=C(O)CCCOO

Energy above the relaxed shape: 0.0189 hartree

atom,x (bohr),y (bohr),z (bohr),Fx (hartree/bohr),Fy (hartree/bohr),Fz (hartree/bohr)
O1,2.282,2.094,3.969,0.0082,-0.0006,-0.0064
C2,0.827,1.971,2.237,-0.0147,0.0026,0.0308
O3,-1.748,2.030,2.835,0.0259,-0.0189,-0.1924
C4,1.533,1.951,-0.516,-0.0081,0.0001,0.0009
C5,0.000,0.199,-2.214,-0.0006,0.0005,-0.0004
C6,0.389,-2.571,-1.596,0.0007,-0.0007,0.0007
O7,-0.296,-3.174,0.926,0.0002,0.0004,-0.0006
O8,-3.025,-3.038,1.047,0.0001,0.0011,-0.0002
H9,-1.933,2.181,4.425,-0.0101,0.0154,0.1644
H10,1.316,3.899,-1.162,-0.0003,0.0000,0.0000
H11,3.538,1.499,-0.596,-0.0005,0.0000,0.0017
H12,-2.004,0.662,-2.108,0.0001,0.0000,0.0001
H13,0.577,0.512,-4.170,-0.0001,0.0000,0.0003
H14,2.393,-3.063,-1.673,-0.0004,0.0001,0.0000
H15,-0.651,-3.783,-2.896,-0.0002,0.0001,0.0000
H16,-3.225,-1.341,1.707,-0.0003,0.0000,0.0010

Bond to hydrogen, length, relaxed length, force on H away from its neighbour:
O3–H9 1.608 1.826 0.1652
C4–H10 2.064 2.064 0.0000
C4–H11 2.057 2.057 -0.0006
C5–H12 2.060 2.060 -0.0001
C5–H13 2.063 2.063 -0.0003
C6–H14 2.065 2.065 -0.0004
C6–H15 2.059 2.059 0.0000
O8–H16 1.832 1.832 0.0004

# CSC[C@@H](CO)SC

Energy above the relaxed shape: 0.3395 hartree

atom,x (bohr),y (bohr),z (bohr),Fx (hartree/bohr),Fy (hartree/bohr),Fz (hartree/bohr)
C1,0.819,-2.835,5.231,-0.0362,-0.0547,-0.1137
S2,-1.308,-0.614,4.884,-0.0804,0.0675,-0.0545
C3,-2.150,-1.216,1.133,-0.0441,0.2893,0.1010
C4,-0.719,0.933,-0.511,-0.0864,-0.1057,-0.0119
C5,1.828,0.748,-0.101,0.1636,0.0147,-0.0281
O6,3.079,-1.763,-0.858,0.1556,0.1457,0.5126
S7,-2.024,-0.057,-3.480,0.0226,0.0245,-0.0449
C8,-0.828,2.730,-5.704,0.1235,0.0664,0.3682
H9,2.298,-2.547,4.042,0.0431,-0.0006,-0.0445
H10,1.549,-2.611,6.792,0.0682,0.0111,0.1702
H11,-0.046,-4.589,4.959,-0.0016,-0.0335,0.0008
H12,-1.482,-2.693,0.830,0.0971,-0.2464,-0.0515
H13,-4.071,-0.844,1.199,-0.0347,-0.0058,-0.0079
H14,-1.456,2.631,-0.214,-0.0278,0.0739,0.0238
H15,3.201,2.073,-1.149,-0.0333,-0.0085,-0.0066
H16,2.352,1.696,1.707,-0.0039,-0.0392,0.0077
H17,2.590,-2.062,-2.128,-0.1850,-0.1078,-0.4752
H18,1.150,3.085,-5.447,0.0068,-0.0092,-0.0155
H19,-1.682,2.503,-7.015,-0.1685,-0.0547,-0.3101
H20,-1.847,4.409,-4.666,0.0213,-0.0269,-0.0197

Bond to hydrogen, length, relaxed length, force on H away from its neighbour:
C1–H9 1.919 2.053 0.0607
C1–H10 1.738 2.055 0.1830
C1–H11 1.975 2.054 0.0303
C3–H12 1.649 2.060 0.2695
C3–H13 1.958 2.057 0.0327
C4–H14 1.875 2.063 0.0816
C5–H15 2.177 2.067 -0.0230
C5–H16 2.108 2.058 -0.0120
O6–H17 1.393 1.820 0.5212
C8–H18 2.026 2.054 0.0031
C8–H19 1.581 2.055 0.3560
C8–H20 2.221 2.055 -0.0393

# N#C[C@@H](CN)CS

Energy above the relaxed shape: 0.2514 hartree

atom,x (bohr),y (bohr),z (bohr),Fx (hartree/bohr),Fy (hartree/bohr),Fz (hartree/bohr)
N1,-3.748,3.283,-2.183,0.1390,-0.0735,0.0693
C2,-1.804,2.225,-1.250,-0.1628,0.0886,-0.0939
C3,0.255,0.767,-0.359,0.0184,0.0504,0.0679
C4,-0.826,-1.089,1.636,-0.5381,0.2894,-0.2002
N5,-2.126,0.349,3.513,-0.0153,-0.0260,0.0567
C6,1.682,-0.437,-2.321,0.0042,-0.0439,-0.1332
S7,4.940,-2.163,-1.373,-0.0534,0.0233,-0.0100
H8,1.499,2.296,0.676,-0.0182,-0.0315,-0.0106
H9,0.391,-1.762,1.925,0.5432,-0.3043,0.1788
H10,-1.828,-2.609,0.407,-0.0031,0.0250,0.0205
H11,-3.750,1.365,3.070,0.0215,-0.0214,-0.0059
H12,-2.504,-0.793,5.151,0.0056,0.0282,-0.0371
H13,2.217,0.916,-4.192,-0.0114,-0.0328,0.0597
H14,-0.038,-1.856,-3.475,0.0622,0.0281,0.0354
H15,5.712,0.144,-0.724,0.0081,0.0003,0.0026

Bond to hydrogen, length, relaxed length, force on H away from its neighbour:
C3–H8 2.226 2.063 -0.0367
C4–H9 1.420 2.053 0.6460
C4–H10 2.197 2.074 -0.0274
N5–H11 1.966 1.914 -0.0275
N5–H12 2.032 1.908 -0.0468
C6–H13 2.370 2.053 -0.0684
C6–H14 2.511 2.061 -0.0748
S7–H15 2.518 2.527 0.0034